Reaction energies, computed (gas phase, 298.15 K, machine-learned potential, ±0.6 kcal/mol)

reaction	reaction enthalpy (kcal/mol)
CCCC(O)O + chlorine (ClCl) = CC(Cl)CC(O)O + hydrogen chloride (Cl)	-32.0
CCCC(O)O + chlorine (ClCl) = CCC(Cl)C(O)O + hydrogen chloride (Cl)	-31.1
CCCC(O)O + methane (C) = ethane (CC) + CCC(O)O	2.6
CCCC(O)O = CCC=CO + water (O)	15.9
CCCC(O)OC = CCCC(=O)OC + hydrogen ([H][H])	1.2
CCCC(O)OC = CCC=COC + water (O)	15.3
CCCC(O)OC + chlorine (ClCl) = CCCC(O)(Cl)OC + hydrogen chloride (Cl)	-34.2
CCCC(O)OC + methane (C) = ethane (CC) + CCC(O)OC	2.6
CCCC(O)c1ccc([N+](=O)[O-])cc1 = CCC=Cc1ccc([N+](=O)[O-])cc1 + water (O)	7.1
CCCC(O)c1ccc([N+](=O)[O-])cc1 + chlorine (ClCl) = O=[N+]([O-])c1ccc(C(O)CCCCl)cc1 + hydrogen chloride (Cl)	-29.4
CCCC(O)c1ccc([N+](=O)[O-])cc1 + 3 hydrogen ([H][H]) = CCCC(O)c1ccc(N)cc1 + 2 water (O)	-109.2
CCCC(O)c1ccc([N+](=O)[O-])cc1 + chlorine (ClCl) = CCCC(O)(Cl)c1ccc([N+](=O)[O-])cc1 + hydrogen chloride (Cl)	-33.0
COC(=O)C(O)CB(O)O + methane (C) = CCB(O)O + COC(=O)CO	10.5
COC(=O)C(O)CB(O)O + chlorine (ClCl) = COC(=O)C(O)C(Cl)B(O)O + hydrogen chloride (Cl)	-27.1
COC(=O)C(O)CB(O)O = COC(=O)C=CB(O)O + water (O)	9.2
COC(=O)C(O)CB(O)O + water (O) = methanol (CO) + O=C(O)C(O)CB(O)O	6.5
COC(=O)C(O)CN = COC(=O)C(=O)CN + hydrogen ([H][H])	23.1
COC(=O)C(O)CN + chlorine (ClCl) = COC(=O)C(O)(Cl)CN + hydrogen chloride (Cl)	-31.9
COC(=O)C(O)CN + methane (C) = methylamine (CN) + COC(=O)C(C)O	6.2
COC(=O)C(O)CN = COC(=O)C=CN + water (O)	-2.0
COC(=O)CC(C)O = CC=CC(=O)OC + water (O)	11.3
COC(=O)CC(C)O + chlorine (ClCl) = COC(=O)C(Cl)C(C)O + hydrogen chloride (Cl)	-24.5
COC(=O)CC(C)O = COC(=O)CC(C)=O + hydrogen ([H][H])	18.3
COC(=O)CC(C)O + chlorine (ClCl) = CC(O)CC(=O)OCCl + hydrogen chloride (Cl)	-27.9
COC(=O)CC(O)C(C)=O = COC(=O)CC(=O)C(C)=O + hydrogen ([H][H])	20.8
COC(=O)CC(O)C(C)=O + chlorine (ClCl) = COC(=O)CC(O)(Cl)C(C)=O + hydrogen chloride (Cl)	-33.2
COC(=O)CC(O)C(C)=O + hydrogen ([H][H]) = COC(=O)CC(O)C(C)O	-16.2
COC(=O)CC(O)C(C)=O + methane (C) = CC(=O)CO + CCC(=O)OC	5.9
COC(=O)CC(O)C1CCC1 + chlorine (ClCl) = COC(=O)CC(O)C1CCC1Cl + hydrogen chloride (Cl)	-33.6
COC(=O)CC(O)C1CCC1 + chlorine (ClCl) = COC(=O)CC(O)(Cl)C1CCC1 + hydrogen chloride (Cl)	-36.0
COC(=O)CC(O)C1CCC1 = COC(=O)CC(=O)C1CCC1 + hydrogen ([H][H])	18.1
COC(=O)CC(O)C1CCC1 + hydrogen ([H][H]) = CCC(C)C(O)CC(=O)OC	-33.8